**Computed conformers (isolated molecules, atoms numbered as in the SMILES, hydrogens last, machine-learned potential, ±0.004 eV)**

**Oc1cccc2cc[nH]c12**

{"conformer": "1", "shape": "H11-O1-C2-C3 -1°", "relative_energy_ev": 0.000}
{"conformer": "2", "shape": "H11-O1-C2-C3 -180°", "relative_energy_ev": 0.164}

**CSCCCCCS**

{"conformer": "1", "shape": "C1-S2-C3-C4 -59°; S2-C3-C4-C5 -58°; C3-C4-C5-C6 -174°; C4-C5-C6-C7 -57°; C5-C6-C7-S8 -54°", "relative_energy_ev": 0.000}
{"conformer": "2", "shape": "C1-S2-C3-C4 -65°; S2-C3-C4-C5 -60°; C3-C4-C5-C6 -177°; C4-C5-C6-C7 179°; C5-C6-C7-S8 69°", "relative_energy_ev": 0.001}
{"conformer": "3", "shape": "C1-S2-C3-C4 -71°; S2-C3-C4-C5 -178°; C3-C4-C5-C6 -180°; C4-C5-C6-C7 -179°; C5-C6-C7-S8 -178°", "relative_energy_ev": 0.003}
{"conformer": "4", "shape": "C1-S2-C3-C4 63°; S2-C3-C4-C5 55°; C3-C4-C5-C6 55°; C4-C5-C6-C7 55°; C5-C6-C7-S8 58°", "relative_energy_ev": 0.014}
{"conformer": "5", "shape": "C1-S2-C3-C4 -64°; S2-C3-C4-C5 -56°; C3-C4-C5-C6 -57°; C4-C5-C6-C7 -56°; C5-C6-C7-S8 -63°", "relative_energy_ev": 0.015}